**Tautomers, computed (gas phase, 298.15 K, machine-learned potential, ±1.7 kJ/mol)**

tautomer A: tautomer B | ΔH (A to B) (kJ/mol) | ΔG (A to B) (kJ/mol)
O=[N+]([O-])OCC=[N+]([O-])O: O=[N+]([O-])CCO[N+](=O)[O-] | -48 | -48
C=C(O)CCN(C)N=O: CC(=O)CCN(C)N=O | -57 | -56
CC(O)=CCN(C)N=O: CC(=O)CCN(C)N=O | -31 | -36
CC(O)=CN(C)N=O: CC(=O)CN(C)N=O | -23 | -25
C=C(O)CN(C)N=O: CC(=O)CN(C)N=O | -40 | -45
C=C(O)NCN(C)N=O: CC(=O)NCN(C)N=O | -108 | -110
CC(O)=NCN(C)N=O: CC(=O)NCN(C)N=O | -50 | -56
CN(C=[N+]([O-])O)N=O: CN(C[N+](=O)[O-])N=O | -57 | -57
C=C(O)CN(C)C=O: CC(=O)CN(C)C=O | -37 | -43
CC(O)=CN(C)C=O: CC(=O)CN(C)C=O | -23 | -29
C=C(O)OCN(C)C=O: CC(=O)OCN(C)C=O | -109 | -116
CN(C=O)C=C(O)O: CN(C=O)CC(=O)O | -78 | -82
CN(C=O)CC=C(O)O: CN(C=O)CCC(=O)O | -76 | -79
NCN(C=O)C=C(N)O: NCN(C=O)CC(N)=O | -81 | -82
N=C(O)CN(C=O)CN: NCN(C=O)CC(N)=O | -50 | -52
CC(O)=CN(C)[N+](=O)[O-]: CC(=O)CN(C)[N+](=O)[O-] | -35 | -37
C=C(O)CN(C)[N+](=O)[O-]: CC(=O)CN(C)[N+](=O)[O-] | -48 | -51